Reaction thermochemistry (computed, gas phase, 298.15 K, ±3 kJ/mol):

reaction: heat of reaction (kJ/mol); Gibbs energy of reaction (kJ/mol)
- COC(O)(C#N)CO + ClCl (chlorine) -> COC(O)(C#N)C(O)Cl + Cl (hydrogen chloride): -121.6; -118.9
- COC(O)(C#N)CO -> COC(O)(C#N)C=O + [H][H] (hydrogen): 99.3; 61.5
- COC(O)(C#N)CO + C (methane) -> C#N (hydrogen cyanide) + COC(C)(O)CO: 5.5; 4.8
- COC(O)(C#N)CO + ClCl (chlorine) -> N#CC(O)(CO)OCCl + Cl (hydrogen chloride): -112.3; -109.6
- COC(O)(C#N)COC(F)(F)F + O (water) -> COC(O)(COC(F)(F)F)C(N)=O: -111.7; -61.8
- COC(O)(C#N)COC(F)(F)F + C (methane) -> C#N (hydrogen cyanide) + COC(C)(O)COC(F)(F)F: -1.5; -2.3
- COC(O)(C#N)COC(F)(F)F -> COC(C#N)=COC(F)(F)F + O (water): 64.6; 13.9
- COC(O)(C#N)COC(F)(F)F + ClCl (chlorine) -> N#CC(O)(COC(F)(F)F)OCCl + Cl (hydrogen chloride): -121.4; -116.8
- COC(O)(C=O)CF + O (water) -> COC(O)(CF)C(O)O: -38.8; 10.9
- COC(O)(C=O)CF + OO (hydrogen peroxide) -> COC(O)(CF)C(=O)O + O (water): -364.2; -357.8
- COC(O)(C=O)CF + ClCl (chlorine) -> COC(O)(C=O)C(F)Cl + Cl (hydrogen chloride): -119.8; -116.9
- COC(O)(C=O)CF + C#N (hydrogen cyanide) -> COC(O)(CF)C(O)C#N: -63.4; -15.5
- COC(O)(C=O)C[Si](C)(C)C + ClCl (chlorine) -> COC(O)(C=O)C(Cl)[Si](C)(C)C + Cl (hydrogen chloride): -116.9; -113.2
- COC(O)(C=O)C[Si](C)(C)C + CO (methanol) -> COC(O)C(O)(C[Si](C)(C)C)OC: -55.7; 2.0
- COC(O)(C=O)C[Si](C)(C)C -> COC(C=O)=C[Si](C)(C)C + O (water): 52.1; 4.9
- COC(O)(C=O)C[Si](C)(C)C + C#N (hydrogen cyanide) -> COC(O)(C[Si](C)(C)C)C(O)C#N: -56.7; -5.5
- COC(O)(CBr)c1ccc(Cl)cc1 + C (methane) -> CCBr (bromoethane) + COC(O)c1ccc(Cl)cc1: 30.3; 18.0
- COC(O)(CBr)c1ccc(Cl)cc1 + ClCl (chlorine) -> COC(O)(c1ccc(Cl)cc1)C(Cl)Br + Cl (hydrogen chloride): -101.5; -97.8
- COC(O)(CBr)c1ccc(Cl)cc1 + Cl (hydrogen chloride) -> COC(O)(CCl)c1ccc(Cl)cc1 + Br (hydrogen bromide): 9.8; 9.3
- COC(O)(CBr)c1ccc(Cl)cc1 + N (ammonia) -> COC(O)(CN)c1ccc(Cl)cc1 + Br (hydrogen bromide): 4.2; 7.2
- COC(O)(CBr)c1ccccc1 + C (methane) -> CCBr (bromoethane) + COC(O)c1ccccc1: 31.1; 19.4
- COC(O)(CBr)c1ccccc1 + N (ammonia) -> COC(O)(CN)c1ccccc1 + Br (hydrogen bromide): 17.5; 20.5
- COC(O)(CBr)c1ccccc1 + ClCl (chlorine) -> COC(O)(c1ccccc1)C(Cl)Br + Cl (hydrogen chloride): -101.5; -98.4
- COC(O)(CBr)c1ccccc1 + O[N+](=O)[O-] (nitric acid) -> COC(O)(CBr)c1ccccc1[N+](=O)[O-] + O (water): -105.3; -96.9
- COC(O)(CC#N)C(C)(C)C + ClCl (chlorine) -> COC(O)(CC#N)C(C)(C)CCl + Cl (hydrogen chloride): -117.8; -113.7
- COC(O)(CC#N)C(C)(C)C + C (methane) -> CC(C)C (isobutane) + COC(C)(O)CC#N: 4.9; -5.9
- COC(O)(CC#N)C(C)(C)C -> COC(=CC#N)C(C)(C)C + O (water): 45.7; -4.1
- COC(O)(CC#N)C(C)(C)C + O (water) -> COC(O)(CC(N)=O)C(C)(C)C: -84.5; -36.3
- COC(O)(CC#N)Cc1cccs1 + O[N+](=O)[O-] (nitric acid) -> COC(O)(CC#N)Cc1sccc1[N+](=O)[O-] + O (water): -125.0; -114.4
- COC(O)(CC#N)Cc1cccs1 -> COC(=CC#N)Cc1cccs1 + O (water): 51.1; 3.6
- COC(O)(CC#N)Cc1cccs1 + C (methane) -> COC(C)(O)CC#N + Cc1cccs1 (2-methylthiophene): 14.0; 1.6
- COC(O)(CC#N)Cc1cccs1 + ClCl (chlorine) -> COC(O)(CC#N)Cc1sccc1Cl + Cl (hydrogen chloride): -117.6; -114.6
- COC(O)(CC(=O)O)Cc1ccc([N+](=O)[O-])cc1 -> COC(=Cc1ccc([N+](=O)[O-])cc1)CC(=O)O + O (water): 64.4; 14.3
- COC(O)(CC(=O)O)Cc1ccc([N+](=O)[O-])cc1 + C (methane) -> CCC(O)(Cc1ccc([N+](=O)[O-])cc1)OC + O=CO (formic acid): 42.5; 32.8
- COC(O)(CC(=O)O)Cc1ccc([N+](=O)[O-])cc1 + CN (methylamine) -> CNC(=O)CC(O)(Cc1ccc([N+](=O)[O-])cc1)OC + O (water): -29.7; -26.1
- COC(O)(CC(=O)O)Cc1ccc([N+](=O)[O-])cc1 + CO (methanol) -> COC(=O)CC(O)(Cc1ccc([N+](=O)[O-])cc1)OC + O (water): -18.2; -11.9
- COC(O)(CC(C)(C)C)OC + ClCl (chlorine) -> COC(O)(CC(C)(C)C)OCCl + Cl (hydrogen chloride): -127.5; -122.2
- COC(O)(CC(C)(C)C)OC + ClCl (chlorine) -> COC(O)(OC)C(Cl)C(C)(C)C + Cl (hydrogen chloride): -116.7; -112.2
- COC(O)(CC(C)(C)C)OC -> COC(=CC(C)(C)C)OC + O (water): 82.5; 33.4
- COC(O)(CC(C)(C)C)OC + C (methane) -> CC(C)C (isobutane) + CCC(O)(OC)OC: 5.5; -4.0
- COC(O)(CC(C)(C)C)SC + ClCl (chlorine) -> COC(O)(CC(C)(C)C)SCCl + Cl (hydrogen chloride): -114.6; -109.9
- COC(O)(CC(C)(C)C)SC + ClCl (chlorine) -> COC(O)(SC)C(Cl)C(C)(C)C + Cl (hydrogen chloride): -109.1; -105.8
- COC(O)(CC(C)(C)C)SC + C (methane) -> CC(C)(C)C (neopentane) + COC(C)(O)SC: -5.0; -10.8
- COC(O)(CC(C)(C)C)SC + OO (hydrogen peroxide) -> COC(O)(CC(C)(C)C)S(C)=O + O (water): -227.8; -219.9
- COC(O)(CC(C)C)c1ccccc1 + C (methane) -> COC(O)CC(C)C + Cc1ccccc1 (toluene): 21.1; 5.7
- COC(O)(CC(C)C)c1ccccc1 + ClCl (chlorine) -> COC(O)(c1ccccc1)C(Cl)C(C)C + Cl (hydrogen chloride): -125.7; -120.9
- COC(O)(CC(C)C)c1ccccc1 + C (methane) -> CC (ethane) + CCCC(O)(OC)c1ccccc1: 15.9; 9.6
- COC(O)(CC(C)C)c1ccccc1 -> COC(=CC(C)C)c1ccccc1 + O (water): 59.4; 11.1